# Bond lengths and angles (calculated, gas phase, atoms numbered as in the SMILES, hydrogens last)

## O=C[C@H]([SiH3])/C=C\CF

bond: length (Å)
- O1=C2: 1.209
- C2-C3: 1.497
- C3-Si4: 1.900
- C3-C5: 1.496
- C5=C6: 1.336
- C6-C7: 1.491
- C7-F8: 1.387
- C2-H9: 1.105
- C3-H10: 1.090
- Si4-H11: 1.477
- Si4-H12: 1.471
- Si4-H13: 1.474
- C5-H14: 1.083
- C6-H15: 1.084
- C7-H16: 1.091
- C7-H17: 1.092

angle: value (degrees)
- O1-C2-C3: 125.0
- C2-C3-Si4: 107.9
- C2-C3-C5: 113.1
- Si4-C3-C5: 108.0
- C3-C5-C6: 128.5
- C5-C6-C7: 129.7
- C6-C7-F8: 113.1

## NN[C@H]1C[C@H]2CSCS[C@H]2N[C@H](F)C1

bond: length (Å)
- N1-N2: 1.425
- N2-C3: 1.462
- C3-C4: 1.519
- C4-C5: 1.527
- C5-C6: 1.533
- C6-S7: 1.804
- S7-C8: 1.800
- C8-S9: 1.803
- S9-C10: 1.831
- C10-N11: 1.450
- N11-C12: 1.409
- C12-F13: 1.424
- C12-C14: 1.516
- C14-C3: 1.521
- C10-C5: 1.529
- N1-H15: 1.010
- N1-H16: 1.017
- N2-H17: 1.011
- C3-H18: 1.102
- C4-H19: 1.091
- C4-H20: 1.094
- C5-H21: 1.095
- C6-H22: 1.090
- C6-H23: 1.092
- C8-H24: 1.091
- C8-H25: 1.088
- C10-H26: 1.095
- N11-H27: 1.006
- C12-H28: 1.089
- C14-H29: 1.091
- C14-H30: 1.091

angle: value (degrees)
- N1-N2-C3: 114.5
- N2-C3-C4: 108.5
- N2-C3-C14: 108.4
- C4-C3-C14: 112.7
- C3-C4-C5: 112.4
- C4-C5-C6: 112.2
- C4-C5-C10: 114.9
- C6-C5-C10: 109.9
- C5-C6-S7: 115.5
- C6-S7-C8: 97.1
- S7-C8-S9: 114.1
- C8-S9-C10: 98.5
- S9-C10-N11: 105.0
- S9-C10-C5: 113.7

## NN[C@H]1C[C@H]2CSCS[C@@H]2N[C@@H](F)C1

bond: length (Å)
- N1-N2: 1.428
- N2-C3: 1.465
- C3-C4: 1.526
- C4-C5: 1.527
- C5-C6: 1.536
- C6-S7: 1.807
- S7-C8: 1.819
- C8-S9: 1.813
- S9-C10: 1.816
- C10-N11: 1.458
- N11-C12: 1.416
- C12-F13: 1.416
- C12-C14: 1.516
- C14-C3: 1.525
- C10-C5: 1.533
- N1-H15: 1.014
- N1-H16: 1.009
- N2-H17: 1.014
- C3-H18: 1.099
- C4-H19: 1.095
- C4-H20: 1.095
- C5-H21: 1.094
- C6-H22: 1.088
- C6-H23: 1.090
- C8-H24: 1.088
- C8-H25: 1.088
- C10-H26: 1.092
- N11-H27: 1.010
- C12-H28: 1.089
- C14-H29: 1.088
- C14-H30: 1.091

angle: value (degrees)
- N1-N2-C3: 110.3
- N2-C3-C4: 106.9
- N2-C3-C14: 108.0
- C4-C3-C14: 112.6
- C3-C4-C5: 115.9
- C4-C5-C6: 110.5
- C4-C5-C10: 111.6
- C6-C5-C10: 112.2
- C5-C6-S7: 113.1
- C6-S7-C8: 99.2
- S7-C8-S9: 114.6
- C8-S9-C10: 98.1
- S9-C10-N11: 108.7
- S9-C10-C5: 110.3

## NN[C@H]1C[C@@H]2CSCS[C@H]2N[C@H](F)C1

bond: length (Å)
- N1-N2: 1.427
- N2-C3: 1.464
- C3-C4: 1.531
- C4-C5: 1.535
- C5-C6: 1.527
- C6-S7: 1.806
- S7-C8: 1.798
- C8-S9: 1.803
- S9-C10: 1.839
- C10-N11: 1.443
- N11-C12: 1.450
- C12-F13: 1.386
- C12-C14: 1.514
- C14-C3: 1.526
- C10-C5: 1.529
- N1-H15: 1.015
- N1-H16: 1.010
- N2-H17: 1.014
- C3-H18: 1.099
- C4-H19: 1.089
- C4-H20: 1.092
- C5-H21: 1.091
- C6-H22: 1.090
- C6-H23: 1.093
- C8-H24: 1.091
- C8-H25: 1.088
- C10-H26: 1.094
- N11-H27: 1.012
- C12-H28: 1.093
- C14-H29: 1.093
- C14-H30: 1.090

angle: value (degrees)
- N1-N2-C3: 111.0
- N2-C3-C4: 110.1
- N2-C3-C14: 107.5
- C4-C3-C14: 114.6
- C3-C4-C5: 113.3
- C4-C5-C6: 110.2
- C4-C5-C10: 111.5
- C6-C5-C10: 110.8
- C5-C6-S7: 114.9
- C6-S7-C8: 98.9
- S7-C8-S9: 114.5
- C8-S9-C10: 97.4
- S9-C10-N11: 110.5
- S9-C10-C5: 111.6

## CS(=O)(=O)COC(=O)[C@H](O)C=O

bond: length (Å)
- C1-S2: 1.761
- S2=O3: 1.434
- S2=O4: 1.431
- S2-C5: 1.795
- C5-O6: 1.416
- O6-C7: 1.346
- C7=O8: 1.199
- C7-C9: 1.513
- C9-O10: 1.394
- C9-C11: 1.534
- C11=O12: 1.202
- C1-H13: 1.088
- C1-H14: 1.086
- C1-H15: 1.087
- C5-H16: 1.085
- C5-H17: 1.088
- C9-H18: 1.092
- O10-H19: 0.966
- C11-H20: 1.101

angle: value (degrees)
- C1-S2-O3: 108.0
- C1-S2-O4: 109.7
- C1-S2-C5: 103.4
- O3-S2-O4: 121.2
- O3-S2-C5: 106.6
- O4-S2-C5: 106.5
- S2-C5-O6: 108.0
- C5-O6-C7: 115.8
- O6-C7-O8: 125.6
- O6-C7-C9: 111.3
- O8-C7-C9: 123.0
- C7-C9-O10: 110.3
- C7-C9-C11: 108.4
- O10-C9-C11: 110.4

## COC(=O)C(CCF)(OC)OC

bond: length (Å)
- C1-O2: 1.433
- O2-C3: 1.330
- C3=O4: 1.202
- C3-C5: 1.541
- C5-C6: 1.529
- C6-C7: 1.511
- C7-F8: 1.393
- C5-O9: 1.394
- O9-C10: 1.425
- C5-O11: 1.404
- O11-C12: 1.419
- C1-H13: 1.087
- C1-H14: 1.087
- C1-H15: 1.083
- C6-H16: 1.090
- C6-H17: 1.089
- C7-H18: 1.088
- C7-H19: 1.088
- C10-H20: 1.089
- C10-H21: 1.087
- C10-H22: 1.085
- C12-H23: 1.085
- C12-H24: 1.090
- C12-H25: 1.091

angle: value (degrees)
- C1-O2-C3: 114.1
- O2-C3-O4: 124.8
- O2-C3-C5: 111.0
- O4-C3-C5: 124.1
- C3-C5-C6: 109.8
- C3-C5-O9: 111.5
- C3-C5-O11: 105.2
- C6-C5-O9: 105.4
- C6-C5-O11: 112.7
- O9-C5-O11: 112.4
- C5-C6-C7: 113.8
- C6-C7-F8: 109.9
- C5-O9-C10: 115.8
- C5-O11-C12: 114.8